# Geometry and vibrations of C(=C\[C@H]1C[C@@H]1Oc1ccccc1)/C1CCC1, C15H18O (calculated, isolated molecules, Å, at the energy minimum)

34
C15H18O
H -0.9043 0.3547 1.1791
C 3.0297 2.5531 -2.9241
C 2.4236 1.0384 -1.5095
C -0.0355 -1.8941 1.7013
H 0.2877 -3.8994 0.8860
H 0.4010 -1.2325 2.4413
C 1.4235 -0.0029 -1.1659
C 0.4327 -1.7645 0.2758
C -2.2648 -1.1800 1.8424
H 2.3919 0.5900 -3.6450
O -1.3738 -2.2145 1.9338
C 0.7941 -2.9752 1.1171
C 3.0822 1.0109 -2.9132
H 2.7928 3.0492 -3.8618
H -2.6435 2.0890 1.0824
H 1.8159 -3.0679 1.4537
H 0.6161 -0.1487 -1.8806
C -4.2283 0.7914 1.7128
H -0.3431 -1.9258 -0.4612
H -5.5795 -0.7503 2.3596
C 1.4482 -0.7551 -0.0618
H 3.1957 1.0914 -0.7393
H -3.8221 -2.4971 2.4767
H 4.0476 0.5191 -3.0096
C 1.9251 2.4675 -1.8498
C -4.5583 -0.5050 2.1038
C -1.9205 0.1096 1.4482
C -2.9126 1.0878 1.3890
H -4.9883 1.5572 1.6634
H 0.9352 2.4248 -2.3056
H 1.9176 3.2027 -1.0480
H 2.2550 -0.6165 0.6536
C -3.5845 -1.4884 2.1708
H 3.9435 2.9816 -2.5157

Frequencies (harmonic, cm-1): 19, 42, 45, 65, 83, 114, 143, 190, 220, 255, 300, 309, 362, 395, 421, 448, 492, 510, 531, 603, 623, 643, 704, 766, 778, 792, 794, 824, 839, 855, 900, 906, 912, 928, 938, 951, 980, 986, 989, 997, 1014, 1017, 1040, 1044, 1053, 1085, 1102, 1103, 1112, 1156, 1170, 1189, 1194, 1204, 1208, 1226, 1246, 1256, 1257, 1265, 1276, 1283, 1288, 1326, 1328, 1332, 1358, 1390, 1437, 1482, 1491, 1491, 1496, 1517, 1532, 1637, 1651, 1717, 3051, 3054, 3059, 3069, 3114, 3118, 3118, 3125, 3134, 3134, 3150, 3170, 3182, 3190, 3204, 3211, 3216, 3247
Zero-point energy: 7.946 eV
Entropy at 298.15 K (vibrations below 60 cm^-1 counted as 60): 513.2 J/(mol K)
Rotational constants (GHz): 0.879, 0.238, 0.193